Reaction enthalpies from bond strengths (computed, isolated molecules, 298.15 K, bond dissociation enthalpies in kJ/mol, ±2 kJ/mol)

CCc1ccc(C(F)(F)F)o1 + ammonia, N → NF + CCc1ccc(C(F)F)o1: ΔH 259.7 kJ/mol
  broken: F-C in CCc1ccc(C(F)(F)F)o1 497.2, N-H in ammonia, N 448.6
  formed: F-N in NF 291.8, C-H in CCc1ccc(C(F)F)o1 394.3

CCc1ccc(CC)o1 + bromine, BrBr → hydrogen bromide, Br + CCc1ccc(CCBr)o1: ΔH -45.4 kJ/mol
  broken: H-C in CCc1ccc(CC)o1 426.9, Br-Br in bromine, BrBr 192.5
  formed: H-Br in hydrogen bromide, Br 364.7, C-Br in CCc1ccc(CCBr)o1 300.1